Conformers (calculated, gas phase, atoms numbered as in the SMILES, hydrogens last, ±0.1 kcal/mol):

**C#CC[C@@](N)(O)CC(=C)C**

conformer	shape	relative energy (kcal/mol)
1	C2-C3-C4-N5 -65°; C3-C4-N5-H14 174°; C3-C4-O6-H16 -53°; C3-C4-C7-C8 -60°; C4-C7-C8-C9 101°	0.00
2	C2-C3-C4-N5 59°; C3-C4-N5-H14 -57°; C3-C4-O6-H16 171°; C3-C4-C7-C8 -171°; C4-C7-C8-C9 89°	0.31
3	C2-C3-C4-N5 -174°; C3-C4-N5-H14 64°; C3-C4-O6-H16 53°; C3-C4-C7-C8 56°; C4-C7-C8-C9 -101°	0.38
4	C2-C3-C4-N5 -66°; C3-C4-N5-H14 59°; C3-C4-O6-H16 -53°; C3-C4-C7-C8 173°; C4-C7-C8-C9 30°	1.57
5	C2-C3-C4-N5 -174°; C3-C4-N5-H14 -173°; C3-C4-O6-H16 54°; C3-C4-C7-C8 177°; C4-C7-C8-C9 22°	1.91

**C#CC[C@@](N)(O)CCC**

conformer	shape	relative energy (kcal/mol)
1	C2-C3-C4-N5 -65°; C3-C4-N5-H13 54°; C3-C4-O6-H15 -55°; C3-C4-C7-C8 178°; C4-C7-C8-C9 177°	0.00
2	C2-C3-C4-N5 -178°; C3-C4-N5-H13 62°; C3-C4-O6-H15 57°; C3-C4-C7-C8 56°; C4-C7-C8-C9 174°	0.52

**C#CC[C@@](N)(O)CCO**

conformer	shape	relative energy (kcal/mol)
1	C2-C3-C4-N5 -63°; C3-C4-N5-H13 54°; C3-C4-O6-H15 -57°; C3-C4-C7-C8 -176°; C4-C7-C8-O9 73°; hydrogen bond O9-H···O6 1.97 Å	0.00
2	C2-C3-C4-N5 56°; C3-C4-N5-H13 -51°; C3-C4-O6-H15 160°; C3-C4-C7-C8 179°; C4-C7-C8-O9 63°; hydrogen bond O6-H···O9 1.91 Å	0.65
3	C2-C3-C4-N5 -49°; C3-C4-N5-H13 -65°; C3-C4-O6-H15 -166°; C3-C4-C7-C8 -173°; C4-C7-C8-O9 -68°; hydrogen bond O9-H···N5 2.04 Å	1.44
4	C2-C3-C4-N5 68°; C3-C4-N5-H13 63°; C3-C4-O6-H15 80°; C3-C4-C7-C8 -50°; C4-C7-C8-O9 -58°; hydrogen bond O6-H···O9 1.94 Å	1.49
5	C2-C3-C4-N5 -173°; C3-C4-N5-H13 69°; C3-C4-O6-H15 48°; C3-C4-C7-C8 -175°; C4-C7-C8-O9 -69°; hydrogen bond N5-H···O9 2.14 Å	1.63

**C#CC[C@@](N)(O)CCl**

conformer	shape	relative energy (kcal/mol)
1	C2-C3-C4-N5 -56°; C3-C4-N5-H12 63°; C3-C4-O6-H14 174°; C3-C4-C7-Cl8 -176°	0.00
2	C2-C3-C4-N5 175°; C3-C4-N5-H12 67°; C3-C4-O6-H14 170°; C3-C4-C7-Cl8 -177°	0.01
3	C2-C3-C4-N5 64°; C3-C4-N5-H12 65°; C3-C4-O6-H14 174°; C3-C4-C7-Cl8 -175°	0.02
4	C2-C3-C4-N5 -58°; C3-C4-N5-H12 169°; C3-C4-O6-H14 69°; C3-C4-C7-Cl8 -66°	0.11
5	C2-C3-C4-N5 -65°; C3-C4-N5-H12 178°; C3-C4-O6-H14 -58°; C3-C4-C7-Cl8 176°	0.38

**C#CC[C@@](N)(O)CF**

conformer	shape	relative energy (kcal/mol)
1	C2-C3-C4-N5 -49°; C3-C4-N5-H12 -81°; C3-C4-O6-H14 -152°; C3-C4-C7-F8 65°	0.00
2	C2-C3-C4-N5 -65°; C3-C4-N5-H12 59°; C3-C4-O6-H14 -59°; C3-C4-C7-F8 172°	0.46
3	C2-C3-C4-N5 -173°; C3-C4-N5-H12 62°; C3-C4-O6-H14 45°; C3-C4-C7-F8 55°	0.60
4	C2-C3-C4-N5 60°; C3-C4-N5-H12 -171°; C3-C4-O6-H14 -76°; C3-C4-C7-F8 -56°	1.01
5	C2-C3-C4-N5 -179°; C3-C4-N5-H12 -78°; C3-C4-O6-H14 -158°; C3-C4-C7-F8 64°	1.23

**C#CC[C@@](N)(O)CN(C)C**

conformer	shape	relative energy (kcal/mol)
1	C2-C3-C4-N5 60°; C3-C4-N5-H14 -158°; C3-C4-O6-H16 -88°; C3-C4-C7-N8 169°; C4-C7-N8-C9 88°	0.00
2	C2-C3-C4-N5 -175°; C3-C4-N5-H14 75°; C3-C4-O6-H16 49°; C3-C4-C7-N8 170°; C4-C7-N8-C9 -153°	0.31
3	C2-C3-C4-N5 -173°; C3-C4-N5-H14 63°; C3-C4-O6-H16 50°; C3-C4-C7-N8 49°; C4-C7-N8-C9 84°	0.91
4	C2-C3-C4-N5 -178°; C3-C4-N5-H14 58°; C3-C4-O6-H16 80°; C3-C4-C7-N8 -88°; C4-C7-N8-C9 -108°; hydrogen bond O6-H···N8 2.11 Å	1.75
5	C2-C3-C4-N5 65°; C3-C4-N5-H14 -179°; C3-C4-O6-H16 83°; C3-C4-C7-N8 -68°; C4-C7-N8-C9 -135°; hydrogen bond O6-H···N8 2.17 Å	1.87